## Enthalpies of isomers, computed (gas phase, 298.15 K)

### C7H7F3O4 (±0.01 eV)

| isomer | relative enthalpy (eV) |
| --- | --- |
| C=CO[C@H](/C=C/C(=O)O)OC(F)(F)F | 0.000 |
| C=CO[C@H](/C=C\C(=O)O)OC(F)(F)F | 0.042 |

### C9H18ClN3OS (±0.011 eV)

| isomer | relative enthalpy (eV) |
| --- | --- |
| CS[C@]1(N)[C@H](C(N)=O)C[C@]1(Cl)[C@H](C)CN | 0.000 |
| CS[C@]1(N)[C@H](C(N)=O)C[C@]1(Cl)[C@@H](C)CN | 0.045 |
| CS[C@]1(N)[C@H](C(N)=O)C[C@@]1(Cl)[C@H](C)CN | 0.072 |
| CS[C@]1(N)[C@H](C(N)=O)C[C@@]1(Cl)[C@@H](C)CN | 0.123 |

### C10H10N2O5 (±0.03 eV)

| isomer | relative enthalpy (eV) |
| --- | --- |
| COC(=O)CC(=O)Nc1cccc([N+](=O)[O-])c1 | 0.000 |
| O=CN(CC(=O)O)Cc1ccc([N+](=O)[O-])cc1 | 0.095 |
| N=C(CC(=O)O)OCc1ccc([N+](=O)[O-])cc1 | 0.416 |

### C10H14O3S (±0.01 eV)

| isomer | relative enthalpy (eV) |
| --- | --- |
| COc1ccc(C[C@H](O)[S@](C)=O)cc1 | 0.000 |
| COc1ccc(C[C@H](O)[S@@](C)=O)cc1 | 0.044 |

### C7H16NP (±0.008 eV)

| isomer | relative enthalpy (eV) |
| --- | --- |
| CC(C)[N@]1C[C@H]1P(C)C | 0.000 |
| CC(C)[N@]1C[C@@H]1P(C)C | 0.098 |

### C8H14O6 (±0.03 eV)

| isomer | relative enthalpy (eV) |
| --- | --- |
| COC(CCC(=O)O)(CC(=O)O)OC | 0.000 |
| COC(COC(C)=O)(CC(=O)O)OC | 0.321 |

### C13H25N4OP (±0.013 eV)

| isomer | relative enthalpy (eV) |
| --- | --- |
| C[C@H]1N[C@H]2CCCN[C@]2([C@H](C#N)NP(C)C)C[C@@H]1O | 0.000 |
| C[C@H]1N[C@H]2CCCN[C@@]2([C@H](C#N)NP(C)C)C[C@H]1O | 0.010 |
| C[C@H]1N[C@H]2CCCN[C@]2([C@@H](C#N)NP(C)C)C[C@H]1O | 0.258 |
| C[C@H]1N[C@H]2CCCN[C@@]2([C@@H](C#N)NP(C)C)C[C@H]1O | 0.280 |

### C14H17N3O2 (±0.013 eV)

| isomer | relative enthalpy (eV) |
| --- | --- |
| C[C@H](CC#N)[C@]1(C=O)CO[C@@H]2c3[nH]cnc3C[C@@H]2C1 | 0.000 |
| C[C@H](CC#N)[C@]1(C=O)CO[C@H]2c3[nH]cnc3C[C@H]2C1 | 0.028 |
| C[C@H](CC#N)[C@]1(C=O)CO[C@H]2c3[nH]cnc3C[C@@H]2C1 | 0.147 |
| C[C@H](CC#N)[C@]1(C=O)CO[C@@H]2c3[nH]cnc3C[C@H]2C1 | 0.200 |